# Bond dissociation enthalpies (calculated, isolated molecules, 298.15 K, from a machine-learned potential, ±0.5 kcal/mol)

## CP(C)CC(O)CO

{"bond": "C-P", "radicals_formed": "methyl radical, [CH3] + C[P]CC(O)CO", "bond_dissociation_enthalpy_kcal_per_mol": 74.9}
{"bond": "C-P", "radicals_formed": "C[P]C + [CH2]C(O)CO", "bond_dissociation_enthalpy_kcal_per_mol": 74.1}
{"bond": "C-C", "radicals_formed": "[CH2]P(C)C + O[CH]CO", "bond_dissociation_enthalpy_kcal_per_mol": 81.9}
{"bond": "C-O", "radicals_formed": "CP(C)C[CH]CO + hydroxyl radical, [OH]", "bond_dissociation_enthalpy_kcal_per_mol": 95.7}
{"bond": "C-C", "radicals_formed": "CP(C)C[CH]O + [CH2]O", "bond_dissociation_enthalpy_kcal_per_mol": 84.4}
{"bond": "C-O", "radicals_formed": "[CH2]C(O)CP(C)C + hydroxyl radical, [OH]", "bond_dissociation_enthalpy_kcal_per_mol": 96.9}
{"bond": "C-H", "radicals_formed": "[CH2]P(C)CC(O)CO + hydrogen atom, [H]", "bond_dissociation_enthalpy_kcal_per_mol": 98.7}
{"bond": "C-H", "radicals_formed": "CP(C)[CH]C(O)CO + hydrogen atom, [H]", "bond_dissociation_enthalpy_kcal_per_mol": 96.2}
{"bond": "C-H", "radicals_formed": "CP(C)C[C](O)CO + hydrogen atom, [H]", "bond_dissociation_enthalpy_kcal_per_mol": 93.8}
{"bond": "O-H", "radicals_formed": "CP(C)CC([O])CO + hydrogen atom, [H]", "bond_dissociation_enthalpy_kcal_per_mol": 107.6}
{"bond": "C-H", "radicals_formed": "CP(C)CC(O)[CH]O + hydrogen atom, [H]", "bond_dissociation_enthalpy_kcal_per_mol": 95.0}
{"bond": "O-H", "radicals_formed": "CP(C)CC(O)C[O] + hydrogen atom, [H]", "bond_dissociation_enthalpy_kcal_per_mol": 106.7}

## C#CCC(=O)OCNC(C)=O

{"bond": "C-C", "radicals_formed": "[C]#C + [CH2]C(=O)OCNC(C)=O", "bond_dissociation_enthalpy_kcal_per_mol": 118.6}
{"bond": "C-C", "radicals_formed": "C#C[CH2] + CC(=O)NCO[C]=O", "bond_dissociation_enthalpy_kcal_per_mol": 80.4}
{"bond": "C-O", "radicals_formed": "C#CC[C]=O + CC(=O)NC[O]", "bond_dissociation_enthalpy_kcal_per_mol": 100.8}
{"bond": "C-O", "radicals_formed": "C#CCC([O])=O + [CH2]NC(C)=O", "bond_dissociation_enthalpy_kcal_per_mol": 86.9}
{"bond": "C-N", "radicals_formed": "C#CCC(=O)O[CH2] + CC([NH])=O", "bond_dissociation_enthalpy_kcal_per_mol": 99.3}
{"bond": "C-N", "radicals_formed": "C#CCC(=O)OC[NH] + acetyl radical, C[C]=O", "bond_dissociation_enthalpy_kcal_per_mol": 98.5}
{"bond": "C-C", "radicals_formed": "C#CCC(=O)OCN[C]=O + methyl radical, [CH3]", "bond_dissociation_enthalpy_kcal_per_mol": 89.4}
{"bond": "C-H", "radicals_formed": "[C]#CCC(=O)OCNC(C)=O + hydrogen atom, [H]", "bond_dissociation_enthalpy_kcal_per_mol": 133.8}
{"bond": "C-H", "radicals_formed": "C#C[CH]C(=O)OCNC(C)=O + hydrogen atom, [H]", "bond_dissociation_enthalpy_kcal_per_mol": 85.7}
{"bond": "C-H", "radicals_formed": "C#CCC(=O)O[CH]NC(C)=O + hydrogen atom, [H]", "bond_dissociation_enthalpy_kcal_per_mol": 98.9}
{"bond": "N-H", "radicals_formed": "C#CCC(=O)OC[N]C(C)=O + hydrogen atom, [H]", "bond_dissociation_enthalpy_kcal_per_mol": 110.6}
{"bond": "C-H", "radicals_formed": "C#CCC(=O)OCNC([CH2])=O + hydrogen atom, [H]", "bond_dissociation_enthalpy_kcal_per_mol": 98.4}

## CC(C)c1ccc2c(S(C)(=O)=O)c[nH]c2c1

{"bond": "C-C", "radicals_formed": "methyl radical, [CH3] + C[CH]c1ccc2c(S(C)(=O)=O)c[nH]c2c1", "bond_dissociation_enthalpy_kcal_per_mol": 76.0}
{"bond": "C-C", "radicals_formed": "isopropyl radical, C[CH]C + CS(=O)(=O)c1c[nH]c2c[c]ccc12", "bond_dissociation_enthalpy_kcal_per_mol": 101.3}
{"bond": "C-S", "radicals_formed": "CC(C)c1ccc2[c]c[nH]c2c1 + C[S](=O)=O", "bond_dissociation_enthalpy_kcal_per_mol": 92.4}
{"bond": "C-S", "radicals_formed": "CC(C)c1ccc2c([S](=O)=O)c[nH]c2c1 + methyl radical, [CH3]", "bond_dissociation_enthalpy_kcal_per_mol": 72.2}
{"bond": "C-H", "radicals_formed": "[CH2]C(C)c1ccc2c(S(C)(=O)=O)c[nH]c2c1 + hydrogen atom, [H]", "bond_dissociation_enthalpy_kcal_per_mol": 101.6}
{"bond": "C-H", "radicals_formed": "C[C](C)c1ccc2c(S(C)(=O)=O)c[nH]c2c1 + hydrogen atom, [H]", "bond_dissociation_enthalpy_kcal_per_mol": 86.6}
{"bond": "C-H", "radicals_formed": "CC(C)c1[c]cc2c(S(C)(=O)=O)c[nH]c2c1 + hydrogen atom, [H]", "bond_dissociation_enthalpy_kcal_per_mol": 112.5}
{"bond": "C-H", "radicals_formed": "CC(C)c1c[c]c2c(S(C)(=O)=O)c[nH]c2c1 + hydrogen atom, [H]", "bond_dissociation_enthalpy_kcal_per_mol": 114.2}
{"bond": "C-H", "radicals_formed": "[CH2]S(=O)(=O)c1c[nH]c2cc(C(C)C)ccc12 + hydrogen atom, [H]", "bond_dissociation_enthalpy_kcal_per_mol": 103.9}
{"bond": "C-H", "radicals_formed": "CC(C)c1ccc2c(S(C)(=O)=O)[c][nH]c2c1 + hydrogen atom, [H]", "bond_dissociation_enthalpy_kcal_per_mol": 121.4}
{"bond": "N-H", "radicals_formed": "CC(C)c1ccc2c(c1)[N]C=C2S(C)(=O)=O + hydrogen atom, [H]", "bond_dissociation_enthalpy_kcal_per_mol": 95.2}
{"bond": "C-H", "radicals_formed": "CC(C)c1[c]c2[nH]cc(S(C)(=O)=O)c2cc1 + hydrogen atom, [H]", "bond_dissociation_enthalpy_kcal_per_mol": 113.4}

## CS(=O)(=O)CCN

{"bond": "C-S", "radicals_formed": "methyl radical, [CH3] + NCC[S](=O)=O", "bond_dissociation_enthalpy_kcal_per_mol": 71.7}
{"bond": "C-S", "radicals_formed": "C[S](=O)=O + [CH2]CN", "bond_dissociation_enthalpy_kcal_per_mol": 73.1}
{"bond": "C-C", "radicals_formed": "[CH2]S(C)(=O)=O + [CH2]N", "bond_dissociation_enthalpy_kcal_per_mol": 86.2}
{"bond": "C-N", "radicals_formed": "[CH2]CS(C)(=O)=O + amino radical, [NH2]", "bond_dissociation_enthalpy_kcal_per_mol": 85.4}
{"bond": "C-H", "radicals_formed": "[CH2]S(=O)(=O)CCN + hydrogen atom, [H]", "bond_dissociation_enthalpy_kcal_per_mol": 104.7}
{"bond": "C-H", "radicals_formed": "CS(=O)(=O)[CH]CN + hydrogen atom, [H]", "bond_dissociation_enthalpy_kcal_per_mol": 102.0}
{"bond": "C-H", "radicals_formed": "CS(=O)(=O)C[CH]N + hydrogen atom, [H]", "bond_dissociation_enthalpy_kcal_per_mol": 88.4}
{"bond": "N-H", "radicals_formed": "CS(=O)(=O)CC[NH] + hydrogen atom, [H]", "bond_dissociation_enthalpy_kcal_per_mol": 99.5}

## Nc1ccc(Oc2ccccc2)s1

{"bond": "C-N", "radicals_formed": "amino radical, [NH2] + [c]1ccc(Oc2ccccc2)s1", "bond_dissociation_enthalpy_kcal_per_mol": 104.1}
{"bond": "C-O", "radicals_formed": "Nc1cc[c]s1 + phenoxy radical, [O]c1ccccc1", "bond_dissociation_enthalpy_kcal_per_mol": 81.3}
{"bond": "C-O", "radicals_formed": "Nc1ccc([O])s1 + phenyl radical, [c]1ccccc1", "bond_dissociation_enthalpy_kcal_per_mol": 58.0}
{"bond": "N-H", "radicals_formed": "[NH]c1ccc(Oc2ccccc2)s1 + hydrogen atom, [H]", "bond_dissociation_enthalpy_kcal_per_mol": 78.9}
{"bond": "C-H", "radicals_formed": "Nc1[c]cc(Oc2ccccc2)s1 + hydrogen atom, [H]", "bond_dissociation_enthalpy_kcal_per_mol": 116.0}
{"bond": "C-H", "radicals_formed": "Nc1c[c]c(Oc2ccccc2)s1 + hydrogen atom, [H]", "bond_dissociation_enthalpy_kcal_per_mol": 116.7}
{"bond": "C-H", "radicals_formed": "Nc1ccc(Oc2[c]cccc2)s1 + hydrogen atom, [H]", "bond_dissociation_enthalpy_kcal_per_mol": 114.0}
{"bond": "C-H", "radicals_formed": "Nc1ccc(Oc2c[c]ccc2)s1 + hydrogen atom, [H]", "bond_dissociation_enthalpy_kcal_per_mol": 112.6}
{"bond": "C-H", "radicals_formed": "Nc1ccc(Oc2cc[c]cc2)s1 + hydrogen atom, [H]", "bond_dissociation_enthalpy_kcal_per_mol": 113.6}

## O=[N+]([O-])CNCO

{"bond": "C-N", "radicals_formed": "[CH2][N+](=O)[O-] + [NH]CO", "bond_dissociation_enthalpy_kcal_per_mol": 88.4}
{"bond": "C-N", "radicals_formed": "[NH]C[N+](=O)[O-] + [CH2]O", "bond_dissociation_enthalpy_kcal_per_mol": 87.9}
{"bond": "C-O", "radicals_formed": "[CH2]NC[N+](=O)[O-] + hydroxyl radical, [OH]", "bond_dissociation_enthalpy_kcal_per_mol": 93.8}
{"bond": "C-H", "radicals_formed": "O=[N+]([O-])[CH]NCO + hydrogen atom, [H]", "bond_dissociation_enthalpy_kcal_per_mol": 86.3}
{"bond": "N-H", "radicals_formed": "O=[N+]([O-])C[N]CO + hydrogen atom, [H]", "bond_dissociation_enthalpy_kcal_per_mol": 102.9}
{"bond": "C-H", "radicals_formed": "O=[N+]([O-])CN[CH]O + hydrogen atom, [H]", "bond_dissociation_enthalpy_kcal_per_mol": 96.6}
{"bond": "O-H", "radicals_formed": "[O]CNC[N+](=O)[O-] + hydrogen atom, [H]", "bond_dissociation_enthalpy_kcal_per_mol": 106.8}
{"bond": "C-N", "radicals_formed": "O=[N+][O-] + [CH2]NCO", "bond_dissociation_enthalpy_kcal_per_mol": 57.8}

## FC(F)(F)c1ccc([SiH2]OCC2CCC2)cc1

{"bond": "C-F", "radicals_formed": "fluorine atom, [F] + F[C](F)c1ccc([SiH2]OCC2CCC2)cc1", "bond_dissociation_enthalpy_kcal_per_mol": 118.5}
{"bond": "C-C", "radicals_formed": "F[C](F)F + [c]1ccc([SiH2]OCC2CCC2)cc1", "bond_dissociation_enthalpy_kcal_per_mol": 110.0}
{"bond": "C-Si", "radicals_formed": "FC(F)(F)c1cc[c]cc1 + [SiH2]OCC1CCC1", "bond_dissociation_enthalpy_kcal_per_mol": 102.1}
{"bond": "O-Si", "radicals_formed": "FC(F)(F)c1ccc([SiH2])cc1 + [O]CC1CCC1", "bond_dissociation_enthalpy_kcal_per_mol": 113.7}
{"bond": "C-O", "radicals_formed": "[O][SiH2]c1ccc(C(F)(F)F)cc1 + [CH2]C1CCC1", "bond_dissociation_enthalpy_kcal_per_mol": 96.7}
{"bond": "C-C", "radicals_formed": "[CH2]O[SiH2]c1ccc(C(F)(F)F)cc1 + [CH]1CCC1", "bond_dissociation_enthalpy_kcal_per_mol": 89.3}
{"bond": "C-H", "radicals_formed": "FC(F)(F)c1[c]cc([SiH2]OCC2CCC2)cc1 + hydrogen atom, [H]", "bond_dissociation_enthalpy_kcal_per_mol": 113.8}
{"bond": "C-H", "radicals_formed": "FC(F)(F)c1c[c]c([SiH2]OCC2CCC2)cc1 + hydrogen atom, [H]", "bond_dissociation_enthalpy_kcal_per_mol": 112.0}
{"bond": "Si-H", "radicals_formed": "FC(F)(F)c1ccc([SiH]OCC2CCC2)cc1 + hydrogen atom, [H]", "bond_dissociation_enthalpy_kcal_per_mol": 92.4}
{"bond": "C-H", "radicals_formed": "FC(F)(F)c1ccc([SiH2]O[CH]C2CCC2)cc1 + hydrogen atom, [H]", "bond_dissociation_enthalpy_kcal_per_mol": 94.8}
{"bond": "C-H", "radicals_formed": "FC(F)(F)c1ccc([SiH2]OC[C]2CCC2)cc1 + hydrogen atom, [H]", "bond_dissociation_enthalpy_kcal_per_mol": 99.7}
{"bond": "C-H", "radicals_formed": "FC(F)(F)c1ccc([SiH2]OCC2[CH]CC2)cc1 + hydrogen atom, [H]", "bond_dissociation_enthalpy_kcal_per_mol": 100.4}
{"bond": "C-H", "radicals_formed": "FC(F)(F)c1ccc([SiH2]OCC2C[CH]C2)cc1 + hydrogen atom, [H]", "bond_dissociation_enthalpy_kcal_per_mol": 100.0}